Computed geometry and vibrations of CO[C@@H]1OCC[C@@]1(OCP(C)C)N(C)C, C10H22NO3P (isolated molecules, Å, at the energy minimum):

37
C10H22NO3P
H -0.46 3.20 -0.57
H -2.97 -0.28 0.42
H 2.14 -0.72 -3.73
H -0.31 -1.53 2.79
C 1.04 -0.89 -1.17
H 1.45 0.72 -4.49
H 2.73 2.30 -2.32
H 2.01 -1.34 -1.38
H 0.25 -1.55 -1.53
C 2.57 1.39 -1.74
C 1.27 -0.07 -3.76
P 0.91 0.70 -2.12
H 0.41 -0.64 -4.10
O 1.00 -0.77 0.25
C -2.61 -1.26 0.71
H 0.98 3.66 0.37
H 0.19 -3.01 0.34
N -1.23 -1.47 0.32
H 1.02 -0.39 2.56
H -1.02 -3.15 1.62
C 0.04 3.10 0.40
H 3.36 0.68 -1.97
C -0.75 0.93 0.67
H -2.77 -1.37 1.79
H -0.60 3.49 1.19
H -3.22 -2.02 0.21
O -1.54 1.18 1.79
O 0.38 1.75 0.64
H -1.70 0.22 3.58
C -0.25 -0.53 0.85
H -1.37 1.09 -0.22
H 2.60 1.64 -0.68
C -0.04 -0.57 2.37
C -0.85 -2.85 0.58
H -0.30 1.31 3.45
C -0.90 0.57 2.92
H -1.46 -3.50 -0.05

Vibrational wavenumbers, cm⁻¹: 38, 53, 87, 89, 99, 103, 136, 154, 167, 184, 194, 204, 224, 232, 251, 259, 277, 288, 298, 340, 359, 382, 416, 452, 499, 565, 604, 637, 679, 710, 734, 737, 792, 818, 843, 885, 895, 916, 948, 960, 969, 996, 1013, 1024, 1051, 1077, 1102, 1117, 1132, 1147, 1163, 1178, 1185, 1201, 1228, 1243, 1265, 1270, 1298, 1304, 1309, 1316, 1322, 1346, 1359, 1398, 1405, 1444, 1452, 1468, 1470, 1475, 1477, 1478, 1485, 1488, 1494, 1500, 1509, 1510, 1517, 1527, 1534, 2957, 2968, 3016, 3019, 3022, 3025, 3054, 3072, 3082, 3085, 3086, 3091, 3092, 3106, 3106, 3110, 3124, 3138, 3142, 3145, 3147, 3160
Zero-point energy: 846 kJ/mol
Entropy at 298.15 K (vibrations below 60 cm^-1 counted as 60): 564.4 J/(mol K)
Rotational constants (GHz): 0.763, 0.449, 0.343